**Enthalpies of isomers (calculated, isolated molecules, 298.15 K)**

C11H12F2 (±1 kJ/mol):

isomer,enthalpy above the lowest of these (kJ/mol)
Cc1ccc(/C=C/CC(F)F)cc1,0
Cc1ccc(/C=C\CC(F)F)cc1,8

C4H9ClS (±1.2 kJ/mol):

isomer,enthalpy above the lowest of these (kJ/mol)
C[C@@H](Cl)CCS,0
C[C@@H](S)CCCl,6
C[C@@H](CS)CCl,6
CSC[C@@H](C)Cl,11
CS[C@@H](C)CCl,15
SCCCCCl,15
CC[C@@H](Cl)SC,15
CSCCCCl,22

C7H13NOSi (±0.8 kJ/mol):

isomer,enthalpy above the lowest of these (kJ/mol)
C[Si](C)(C)/C=C(\O)CC#N,0
C[Si](C)(C)/C=C(/O)CC#N,5

C17H23ClN4O (±1.4 kJ/mol):

isomer,enthalpy above the lowest of these (kJ/mol)
C[C@@H](Cl)O[C@H](Cc1ccc2ncnc(CN)c2c1)[C@H]1CCNC1,0
C[C@@H](Cl)O[C@H](Cc1ccc2ncnc(CN)c2c1)[C@@H]1CCNC1,3
C[C@@H](Cl)O[C@@H](Cc1ccc2ncnc(CN)c2c1)[C@@H]1CCNC1,3
C[C@@H](Cl)O[C@@H](Cc1ccc2ncnc(CN)c2c1)[C@H]1CCNC1,9

C12H18ClNO5S2 (±1.3 kJ/mol):

isomer,enthalpy above the lowest of these (kJ/mol)
CC(=O)CO[C@@]1(Cl)[C@@H]([C@@H](O)[C@H]2CSC[C@@H]2[N+](=O)[O-])C[C@@H]1S,0
CC(=O)CO[C@@]1(Cl)[C@@H]([C@H](O)[C@H]2CSC[C@@H]2[N+](=O)[O-])C[C@@H]1S,10
CC(=O)CO[C@@]1(Cl)[C@@H](S)C[C@H]1[C@@H](O)[C@@H]1CSC[C@H]1[N+](=O)[O-],12
CC(=O)CO[C@@]1(Cl)[C@@H]([C@H](O)[C@@H]2CSC[C@@H]2[N+](=O)[O-])C[C@@H]1S,15

C7H10O2S (±1.9 kJ/mol):

isomer,enthalpy above the lowest of these (kJ/mol)
C=CCOC(=S)CC(C)=O,0
C=C(C)COC(=S)CC=O,15
O=CCC(=S)OCC1CC1,50
CC#CCC(=S)OCCO,105
C#CCCC(=S)OCCO,111
C=CCC(=S)OC[C@@H]1CO1,121
C#CCC(=S)OCCOC,170
C#CCOC(=S)CCOC,174

C12H12O2 (±1 kJ/mol):

isomer,enthalpy above the lowest of these (kJ/mol)
C=C/C=C(\Cc1ccccc1)C(=O)O,0
C=C/C=C(/Cc1ccccc1)C(=O)O,8

C9H16Si (±0.8 kJ/mol):

isomer,enthalpy above the lowest of these (kJ/mol)
C=C/C=C/C=C/[Si](C)(C)C,0
C=C/C=C/C=C\[Si](C)(C)C,3
C=C/C=C\C=C\[Si](C)(C)C,7
C=C/C=C\C=C/[Si](C)(C)C,10